## Acidities, calculated (isolated molecules, 298.15 K, ±0.02 eV)

### C=CCCS

ion formed: atom, deprotonation enthalpy (eV)
- C=CCC[S-]: S, 15.298

### CSCC(=O)C=[N+]=[N-]

- CS[CH-]C(=O)C=[N+]=[N-]: C, 15.372

### O=C1CC(O)CN1[N+](=O)[O-]

- O=C1[CH-]C(O)CN1[N+](=O)[O-]: C, 14.832
- O=C1CC([O-])CN1[N+](=O)[O-]: O, 15.202